Calculated heats of reaction (isolated molecules, 298.15 K, from a machine-learned potential, ±0.6 kcal/mol)

reaction	reaction enthalpy (kcal/mol)	Gibbs energy of reaction (kcal/mol)
COC(=O)C=CC(O)S + Cl ⇌ COC(=O)C(Cl)CC(O)S	-11.3	-0.7
COC(=O)C=CC(O)S + Cl ⇌ COC(=O)CC(Cl)C(O)S	-14.4	-3.5
C#CCCCl ⇌ C#CC=C + Cl	13.0	2.8
C#CCCCl + C ⇌ C#CCC + CCl	3.9	2.8
C=CC=CC=CC(C)C + C=C ⇌ CC(C)C=CC1C=CCCC1	-34.1	-19.9
C=CC=CC=CC(C)C + [H][H] ⇌ C=CCCC=CC(C)C	-19.1	-10.9
CCC(Br)C(N)=O + ClCl ⇌ CCC(Cl)(Br)C(N)=O + Cl	-25.5	-24.8
CCC(Br)C(N)=O + N ⇌ CCC(N)C(N)=O + Br	2.6	3.3
COc1ccccc1N + ClCl ⇌ COc1ccc(Cl)cc1N + Cl	-29.5	-29.1
COc1ccccc1N + ClCl ⇌ Nc1ccccc1OCCl + Cl	-29.9	-29.3
Brc1cncnn1 + O[N+](=O)[O-] ⇌ O=[N+]([O-])c1ncc(Br)nn1 + O	-19.8	-18.6
Brc1cncnn1 + Cl ⇌ Clc1cncnn1 + Br	0.7	0.7